Geometry (computed, gas phase, Å, at the energy minimum)

27
C11H14N2
C 0.56 2.13 -2.21
H 2.28 0.43 2.52
C 0.72 1.07 -0.36
C 1.06 -0.86 1.19
C -0.56 -2.34 0.03
H 1.08 2.42 -3.12
N -2.94 -2.23 0.35
C 1.39 0.39 1.90
H 1.76 -1.68 1.25
H -0.46 2.52 -2.23
C 0.57 0.63 -1.83
N 1.63 0.30 0.46
C -2.72 -1.25 1.23
H -2.04 -3.56 -0.93
H -1.37 0.03 2.29
H 0.96 3.32 -0.31
H 1.48 0.14 -2.16
C -1.46 -0.76 1.55
H 0.58 1.03 2.22
H 0.27 -2.81 -0.48
H -3.60 -0.83 1.70
C -0.34 -1.31 0.94
H 2.33 2.38 -0.95
C 1.25 2.42 -0.86
H -0.29 0.01 -2.09
H -0.27 1.19 0.10
C -1.86 -2.76 -0.23
SMILES: c1cc([C@@H]2C[N@]2C2CCC2)ccn1